Bond dissociation enthalpies, computed (gas phase, 298.15 K, ±0.6 kcal/mol):

**Brc1ccnc(-c2ccccc2)n1**

| bond | radicals formed | bond dissociation enthalpy (kcal/mol) |
| --- | --- | --- |
| C-C | Brc1ccn[c]n1 + [c]1ccccc1 | 118.7 |
| C-H | Brc1[c]cnc(-c2ccccc2)n1 + [H] | 116.0 |
| C-H | Brc1ccnc(-c2[c]cccc2)n1 + [H] | 114.0 |
| C-H | Brc1ccnc(-c2cc[c]cc2)n1 + [H] | 112.8 |
| C-H | Brc1ccnc(-c2c[c]ccc2)n1 + [H] | 112.8 |
| C-H | Brc1c[c]nc(-c2ccccc2)n1 + [H] | 106.7 |
| C-Br | [Br] + [c]1ccnc(-c2ccccc2)n1 | 76.5 |

**COc1ccc(CC#Cc2cccs2)cc1**

| bond | radicals formed | bond dissociation enthalpy (kcal/mol) |
| --- | --- | --- |
| C-C | [C]#CCc1ccc(OC)cc1 + [c]1cccs1 | 144.7 |
| C-H | COc1ccc(CC#Cc2cc[c]s2)cc1 + [H] | 117.0 |
| C-H | COc1ccc(CC#Cc2[c]ccs2)cc1 + [H] | 116.3 |
| C-H | COc1ccc(CC#Cc2c[c]cs2)cc1 + [H] | 115.1 |
| C-H | COc1c[c]c(CC#Cc2cccs2)cc1 + [H] | 112.2 |
| C-H | COc1[c]cc(CC#Cc2cccs2)cc1 + [H] | 112.1 |
| C-C | [CH2]c1ccc(OC)cc1 + [C]#Cc1cccs1 | 105.2 |
| C-O | C[O] + C(#Cc1cccs1)Cc1cc[c]cc1 | 101.8 |
| C-H | [CH2]Oc1ccc(CC#Cc2cccs2)cc1 + [H] | 97.2 |
| C-C | COc1cc[c]cc1 + [CH2]C#Cc1cccs1 | 87.9 |
| C-H | COc1ccc([CH]C#Cc2cccs2)cc1 + [H] | 75.7 |
| C-O | [CH3] + [O]c1ccc(CC#Cc2cccs2)cc1 | 63.7 |

**O=C(NCCc1ccccc1)c1cccc(S)c1**

| bond | radicals formed | bond dissociation enthalpy (kcal/mol) |
| --- | --- | --- |
| C-H | O=C(NCCc1ccccc1)c1cc[c]c(S)c1 + [H] | 113.5 |
| C-H | O=C(NCCc1cc[c]cc1)c1cccc(S)c1 + [H] | 112.9 |
| C-H | O=C(NCCc1ccccc1)c1c[c]cc(S)c1 + [H] | 112.7 |
| C-H | O=C(NCCc1c[c]ccc1)c1cccc(S)c1 + [H] | 112.5 |
| C-H | O=C(NCCc1[c]cccc1)c1cccc(S)c1 + [H] | 112.4 |
| C-H | O=C(NCCc1ccccc1)c1[c]c(S)ccc1 + [H] | 111.8 |
| C-H | O=C(NCCc1ccccc1)c1[c]ccc(S)c1 + [H] | 111.6 |
| N-H | O=C([N]CCc1ccccc1)c1cccc(S)c1 + [H] | 105.6 |
| C-C | [CH2]CNC(=O)c1cccc(S)c1 + [c]1ccccc1 | 105.0 |
| C-C | O=[C]NCCc1ccccc1 + Sc1c[c]ccc1 | 101.9 |
| C-N | O=[C]c1cccc(S)c1 + [NH]CCc1ccccc1 | 98.2 |
| C-N | [NH]C(=O)c1cccc(S)c1 + [CH2]Cc1ccccc1 | 97.0 |
| C-H | O=C(N[CH]Cc1ccccc1)c1cccc(S)c1 + [H] | 93.1 |
| C-H | O=C(NC[CH]c1ccccc1)c1cccc(S)c1 + [H] | 90.7 |
| C-S | O=C(NCCc1ccccc1)c1c[c]ccc1 + [SH] | 87.9 |
| S-H | O=C(NCCc1ccccc1)c1cccc([S])c1 + [H] | 80.7 |
| C-C | [CH2]NC(=O)c1cccc(S)c1 + [CH2]c1ccccc1 | 72.6 |